Computed conformers (isolated molecules, atoms numbered as in the SMILES, hydrogens last, ±0.4 kJ/mol)

C=Cc1cccc2ccc(CC)cc12:

{"conformer": "1", "shape": "C1-C2-C3-C4 -38°; C9-C10-C11-C12 74°", "energy_above_the_lowest_kj_per_mol": 0.0}
{"conformer": "2", "shape": "C1-C2-C3-C4 38°; C9-C10-C11-C12 72°", "energy_above_the_lowest_kj_per_mol": 0.0}
{"conformer": "3", "shape": "C1-C2-C3-C4 -39°; C9-C10-C11-C12 -179°", "energy_above_the_lowest_kj_per_mol": 1.8}

CO[C@]12NCC[C@H]1NC[C@H]2C#Cc1cc(CN)ccn1:

{"conformer": "1", "shape": "C1-O2-C3-N4 56°; C14-C15-C16-N17 -29°; C15-C16-N17-H37 -68°", "energy_above_the_lowest_kj_per_mol": 0.0}
{"conformer": "2", "shape": "C1-O2-C3-N4 56°; C14-C15-C16-N17 148°; C15-C16-N17-H37 -69°", "energy_above_the_lowest_kj_per_mol": 0.1}
{"conformer": "3", "shape": "C1-O2-C3-N4 -63°; C14-C15-C16-N17 151°; C15-C16-N17-H37 -70°", "energy_above_the_lowest_kj_per_mol": 1.5}
{"conformer": "4", "shape": "C1-O2-C3-N4 55°; C14-C15-C16-N17 -34°; C15-C16-N17-H37 -69°", "energy_above_the_lowest_kj_per_mol": 1.7}
{"conformer": "5", "shape": "C1-O2-C3-N4 -62°; C14-C15-C16-N17 -88°; C15-C16-N17-H37 59°", "energy_above_the_lowest_kj_per_mol": 2.9}

CO[C@]12NCC[C@H]1NC[C@@H]2C#Cc1cc(CN)ccn1:

{"conformer": "1", "shape": "C1-O2-C3-N4 -60°; C14-C15-C16-N17 -150°; C15-C16-N17-H37 -173°", "energy_above_the_lowest_kj_per_mol": 0.0}
{"conformer": "2", "shape": "C1-O2-C3-N4 -60°; C14-C15-C16-N17 82°; C15-C16-N17-H37 57°", "energy_above_the_lowest_kj_per_mol": 1.3}
{"conformer": "3", "shape": "C1-O2-C3-N4 -60°; C14-C15-C16-N17 89°; C15-C16-N17-H37 58°", "energy_above_the_lowest_kj_per_mol": 2.0}
{"conformer": "4", "shape": "C1-O2-C3-N4 55°; C14-C15-C16-N17 -151°; C15-C16-N17-H37 -173°", "energy_above_the_lowest_kj_per_mol": 3.1}
{"conformer": "5", "shape": "C1-O2-C3-N4 54°; C14-C15-C16-N17 -31°; C15-C16-N17-H37 -70°", "energy_above_the_lowest_kj_per_mol": 4.2}

CO[C@]12NCC[C@@H]1NC[C@H]2C#Cc1cc(CN)ccn1:

{"conformer": "1", "shape": "C1-O2-C3-N4 -58°; C14-C15-C16-N17 -151°; C15-C16-N17-H37 -173°", "energy_above_the_lowest_kj_per_mol": 0.0}
{"conformer": "2", "shape": "C1-O2-C3-N4 -57°; C14-C15-C16-N17 -174°; C15-C16-N17-H37 58°", "energy_above_the_lowest_kj_per_mol": 0.1}
{"conformer": "3", "shape": "C1-O2-C3-N4 -57°; C14-C15-C16-N17 -26°; C15-C16-N17-H37 -70°", "energy_above_the_lowest_kj_per_mol": 0.3}
{"conformer": "4", "shape": "C1-O2-C3-N4 -58°; C14-C15-C16-N17 -27°; C15-C16-N17-H37 -70°", "energy_above_the_lowest_kj_per_mol": 0.4}
{"conformer": "5", "shape": "C1-O2-C3-N4 -57°; C14-C15-C16-N17 147°; C15-C16-N17-H37 -68°", "energy_above_the_lowest_kj_per_mol": 0.6}

CO[C@]12NCC[C@@H]1NC[C@@H]2C#Cc1cc(CN)ccn1:

{"conformer": "1", "shape": "C1-O2-C3-N4 -46°; C14-C15-C16-N17 -148°; C15-C16-N17-H37 69°", "energy_above_the_lowest_kj_per_mol": 0.0}
{"conformer": "2", "shape": "C1-O2-C3-N4 -46°; C14-C15-C16-N17 90°; C15-C16-N17-H37 -58°", "energy_above_the_lowest_kj_per_mol": 1.6}
{"conformer": "3", "shape": "C1-O2-C3-N4 -46°; C14-C15-C16-N17 30°; C15-C16-N17-H37 69°", "energy_above_the_lowest_kj_per_mol": 3.6}
{"conformer": "4", "shape": "C1-O2-C3-N4 -47°; C14-C15-C16-N17 -87°; C15-C16-N17-H37 -58°", "energy_above_the_lowest_kj_per_mol": 5.1}
{"conformer": "5", "shape": "C1-O2-C3-N4 -45°; C14-C15-C16-N17 89°; C15-C16-N17-H37 58°", "energy_above_the_lowest_kj_per_mol": 10.5}